# Computed enthalpies of homolysis (isolated molecules, 298.15 K, ±0.5 kcal/mol)

## O=C1CC(CO)CCN1Cl

bond: radicals formed | enthalpy of homolysis (kcal/mol)
Cl-N: O=C1CC(CO)CC[N]1 + [Cl] | 63.3
C-C: O=C1C[CH]CCN1Cl + [CH2]O | 86.4
C-H: O=C1CC(CO)C[CH]N1Cl + [H] | 93.3
C-O: [CH2]C1CCN(Cl)C(=O)C1 + [OH] | 94.8
C-H: O=C1[CH]C(CO)CCN1Cl + [H] | 95.0
C-H: O=C1CC([CH]O)CCN1Cl + [H] | 95.4
C-H: O=C1C[C](CO)CCN1Cl + [H] | 98.3
C-H: O=C1CC(CO)[CH]CN1Cl + [H] | 100.8
O-H: [O]CC1CCN(Cl)C(=O)C1 + [H] | 105.3

## O=C1CC(CO)CCN1[N+](=O)[O-]

N-N: O=C1CC(CO)CC[N]1 + O=[N+][O-] | 44.9
C-C: O=C1C[CH]CCN1[N+](=O)[O-] + [CH2]O | 86.6
C-H: O=C1[CH]C(CO)CCN1[N+](=O)[O-] + [H] | 94.1
C-O: [CH2]C1CCN([N+](=O)[O-])C(=O)C1 + [OH] | 94.8
C-H: O=C1CC([CH]O)CCN1[N+](=O)[O-] + [H] | 95.3
C-H: O=C1CC(CO)C[CH]N1[N+](=O)[O-] + [H] | 95.3
C-H: O=C1C[C](CO)CCN1[N+](=O)[O-] + [H] | 98.8
C-H: O=C1CC(CO)[CH]CN1[N+](=O)[O-] + [H] | 101.2
O-H: [O]CC1CCN([N+](=O)[O-])C(=O)C1 + [H] | 105.5

## O=C1CC(CO)CCN1c1ccccc1

C-C: O=C1C[CH]CCN1c1ccccc1 + [CH2]O | 85.2
C-H: O=C1CC(CO)C[CH]N1c1ccccc1 + [H] | 91.1
C-H: O=C1[CH]C(CO)CCN1c1ccccc1 + [H] | 93.2
C-O: [CH2]C1CCN(c2ccccc2)C(=O)C1 + [OH] | 94.7
C-H: O=C1CC([CH]O)CCN1c1ccccc1 + [H] | 95.2
C-H: O=C1C[C](CO)CCN1c1ccccc1 + [H] | 98.0
C-H: O=C1CC(CO)[CH]CN1c1ccccc1 + [H] | 99.1
C-N: O=C1CC(CO)CC[N]1 + [c]1ccccc1 | 104.5
O-H: [O]CC1CCN(c2ccccc2)C(=O)C1 + [H] | 105.0
C-H: O=C1CC(CO)CCN1c1[c]cccc1 + [H] | 111.9
C-H: O=C1CC(CO)CCN1c1c[c]ccc1 + [H] | 112.5
C-H: O=C1CC(CO)CCN1c1cc[c]cc1 + [H] | 113.2